**Calculated bond dissociation enthalpy by substituent (isolated molecules, 298.15 K, ±0.5 kcal/mol)**

substituent,molecule,product,bond dissociation enthalpy (kcal/mol)
4-nitrophenyl,[N-]=[N+]=NCc1ccc([N+](=O)[O-])cc1,[N]=[N+]=[N-] + [CH2]c1ccc([N+](=O)[O-])cc1,57.9
4-(trifluoromethyl)phenyl,[N-]=[N+]=NCc1ccc(C(F)(F)F)cc1,[N]=[N+]=[N-] + [CH2]c1ccc(C(F)(F)F)cc1,58.9
isopropenyl,C=C(C)CN=[N+]=[N-],[CH2]C(=C)C + [N]=[N+]=[N-],59.3
4-pyridyl,[N-]=[N+]=NCc1ccncc1,[N]=[N+]=[N-] + [CH2]c1ccncc1,59.5
trimethylsilyl,C[Si](C)(C)CN=[N+]=[N-],[CH2][Si](C)(C)C + [N]=[N+]=[N-],68.0
oxiranyl,[N-]=[N+]=NCC1CO1,[N]=[N+]=[N-] + [CH2]C1CO1,69.6
methylsulfinyl,CS(=O)CN=[N+]=[N-],[CH2]S(C)=O + [N]=[N+]=[N-],70.9
cyclobutyl,[N-]=[N+]=NCC1CCC1,[N]=[N+]=[N-] + [CH2]C1CCC1,71.8